**Calculated geometry (gas phase, Å, at the energy minimum)**

26
C9H15FO
H -0.2790 -0.3403 -0.8850
H 2.3400 -0.8049 0.6018
C 1.7539 -0.4087 -0.2286
C -2.6157 0.5143 0.4751
C -1.7684 -0.3415 1.3909
C -4.1002 0.2641 0.5191
H -4.6154 0.9904 -0.1011
C 3.2123 0.5436 -1.4933
H -4.3108 -0.7432 0.1583
H 3.3624 1.1021 -2.4139
O -2.1292 1.3584 -0.2456
H 0.1330 -1.8131 0.0011
H -4.4631 0.3203 1.5451
H 2.9799 -1.7128 -1.6264
H -2.0210 -1.3937 1.2369
H 2.4883 1.6654 0.3426
H 1.6912 -0.7531 -2.3810
H 1.3455 1.5868 -1.0136
H -0.0581 0.9463 1.2600
H -2.0526 -0.1076 2.4201
C -0.2816 -0.1202 1.2213
C 0.2886 -0.7308 -0.0371
H 4.1741 0.3999 -1.0037
C 2.1515 1.0623 -0.4979
C 2.4216 -0.7806 -1.5712
F 0.3528 -0.7033 2.3259

Structure: CC(=O)C[C@@H](F)CC1CCC1

21
C7H11FO2
H 0.0153 2.4852 2.2038
H -0.1858 -1.2524 -2.4724
H 2.2872 -2.2014 -0.6608
H 0.6811 0.8661 2.4020
H -0.8799 1.2638 3.1561
F -0.5921 1.2958 -2.6115
C -0.9280 0.9416 1.0461
H -1.7631 0.2519 -1.3585
H 0.7431 1.5142 -0.1773
C 1.4052 -2.3032 -0.0408
H -0.7561 -1.9547 -0.0608
O -1.9010 0.2194 1.0813
H 1.3255 -3.2185 0.5299
H -0.7401 2.4183 -0.4461
C -0.2457 1.4308 2.2910
C 0.1970 -1.5675 -0.4023
H 1.1853 -0.3447 -1.8285
C -0.3388 1.4168 -0.2690
O 1.0372 -1.1186 0.6740
C -0.7160 0.5387 -1.4435
C 0.1695 -0.6816 -1.6127

Structure: CC(=O)C[C@@H](F)C[C@H]1CO1

22
C7H11FO3
H -1.1520 -2.2378 0.3942
C 0.6154 -1.2540 1.0760
C 1.8954 -0.5807 0.5971
H 0.0756 -0.6061 1.7654
H 2.7078 -0.7481 1.3048
C 1.7873 0.9071 0.4236
H -0.1068 0.0679 -1.3166
H -1.3199 2.2969 -0.6903
H -2.4570 1.5255 -1.7932
H -3.0240 2.1235 -0.2087
C -0.8954 -0.5426 -0.8775
H 2.2388 -1.0060 -0.3475
C -1.8623 0.3370 -0.1113
O -2.3462 -0.0250 0.9391
C -2.2013 1.6576 -0.7418
F 0.3598 -2.5267 -0.8960
H -1.4472 -0.9821 -1.7131
H 0.8826 -2.1607 1.6175
O 2.9640 1.4448 0.0478
C -0.3323 -1.6642 -0.0337
H 2.8180 2.3961 -0.0286
O 0.7999 1.5775 0.5929

Structure: CC(=O)C[C@@H](F)CCC(=O)O

16
C5H8ClFO
H -0.9761 0.6612 -1.8808
H -1.7453 -2.0129 1.8553
H -0.2251 -2.5112 1.0744
C 0.6046 0.1362 0.4584
H 0.2116 1.8039 -2.5571
C -0.7438 -0.4659 0.7817
O -1.7758 0.0365 0.3900
H -0.1518 2.0576 -0.1303
H 1.2679 -0.6376 0.0700
C -0.7292 -1.7136 1.6205
Cl 0.9844 -0.4072 -2.6180
F 1.7945 1.8665 -0.5796
H 1.0502 0.4890 1.3915
H -0.1657 -1.5448 2.5381
C 0.0699 0.9478 -1.9048
C 0.5297 1.2943 -0.5094

Structure: CC(=O)C[C@@H](F)CCl

22
C7H11FO3
H 3.2510 -0.6105 0.7881
H 2.4931 -2.2006 1.0922
C 0.0799 2.8744 0.1088
H -2.7426 0.1791 -0.5628
H 1.9149 -0.7806 1.9481
C 0.0977 -1.7496 -0.1047
C -1.0952 -1.1724 -0.8344
O 1.4768 0.0336 -0.9010
C 2.3207 -1.1290 0.9969
H -0.7844 -0.6999 -1.7637
C -0.8946 1.8688 -0.4159
C -1.9055 -0.2089 0.0111
F -1.9576 -2.2200 -1.1520
O -1.4446 1.9090 -1.4826
H 0.4030 -2.6650 -0.6195
H -2.2632 -0.7175 0.9034
H -0.1702 -2.0394 0.9132
H -0.0666 3.0351 1.1733
H -0.0292 3.8018 -0.4420
C 1.3141 -0.8459 -0.0841
H 1.0820 2.4768 -0.0475
O -1.0793 0.8607 0.4751

Structure: CC(=O)C[C@@H](F)COC(C)=O

26
C11H13FO
C 0.5514 0.7678 1.3354
C 1.7312 -0.9621 2.5271
C 1.3975 1.0825 -2.5645
C -1.9084 -0.1843 -0.9495
C 0.6229 -1.7937 2.3972
O -0.6259 2.1306 -1.8723
H -1.7291 1.5023 0.3234
H 0.6437 -2.7911 2.8136
H 2.6144 -1.3099 3.0436
H 2.5453 0.9780 2.0998
H -2.6727 0.3600 -1.5024
H -1.3732 -1.9958 1.6332
C -0.6234 -0.2522 -1.7450
H 0.5209 1.7704 0.9264
H 0.1075 -0.8687 -1.2180
C -0.5642 -0.0585 1.1977
H -2.6874 0.1806 0.9840
C -0.0140 1.0977 -2.0440
H 1.6851 2.0773 -2.8893
F -2.3660 -1.5011 -0.8215
C -0.5156 -1.3452 1.7374
H 2.0614 0.7495 -1.7651
H -0.8176 -0.7481 -2.6995
H 1.4962 0.3718 -3.3846
C 1.6924 0.3216 1.9958
C -1.7724 0.4207 0.4412

Structure: CC(=O)C[C@@H](F)Cc1ccccc1